Reaction enthalpies from bond strengths, computed (isolated molecules, 298.15 K, bond dissociation enthalpies in kcal/mol, ±0.5 kcal/mol):

N#CC(N)C(=O)OCc1ccccc1 + hydrogen chloride, Cl → NC(Cl)C(=O)OCc1ccccc1 + hydrogen cyanide, C#N; broken C-C in N#CC(N)C(=O)OCc1ccccc1 95.8, Cl-H in hydrogen chloride, Cl 103.0; formed C-Cl in NC(Cl)C(=O)OCc1ccccc1 67.0, C-H in hydrogen cyanide, C#N 126.3; ΔH 198.8 - 193.3 = 5.5 kcal/mol

N#CCOC(=O)C(N)Br + hydrogen bromide, Br → N#CCBr + NC(Br)C(=O)O; broken C-O in N#CCOC(=O)C(N)Br 79.0, Br-H in hydrogen bromide, Br 87.2; formed C-Br in N#CCBr 58.0, O-H in NC(Br)C(=O)O 112.3; ΔH 166.2 - 170.3 = -4.1 kcal/mol

N#CCOC(=O)C(N)C#N + hydrogen, [H][H] → N#CCN + N#CCOC=O; broken C-C in N#CCOC(=O)C(N)C#N 73.5, H-H in hydrogen, [H][H] 104.1; formed C-H in N#CCN 83.9, C-H in N#CCOC=O 100.6; ΔH 177.6 - 184.5 = -6.9 kcal/mol

N#CCOC(=O)C(N)C1CC1 + water, O → N#CCOC(=O)C(O)C1CC1 + ammonia, N; broken C-N in N#CCOC(=O)C(N)C1CC1 76.1, O-H in water, O 118.6; formed C-O in N#CCOC(=O)C(O)C1CC1 85.3, N-H in ammonia, N 107.2; ΔH 194.7 - 192.5 = 2.2 kcal/mol

N#CCOC(=O)C(N)Cl + water, O → N#CCOC(=O)C(O)Cl + ammonia, N; broken C-N in N#CCOC(=O)C(N)Cl 83.2, O-H in water, O 118.6; formed C-O in N#CCOC(=O)C(O)Cl 89.8, N-H in ammonia, N 107.2; ΔH 201.8 - 197.0 = 4.8 kcal/mol

N#CCOC(=O)C(N)S + hydrogen peroxide, OO → hydroxylamine, NO + N#CCOC(=O)C(O)S; broken N-C in N#CCOC(=O)C(N)S 71.9, O-O in hydrogen peroxide, OO 50.1; formed N-O in hydroxylamine, NO 63.6, C-O in N#CCOC(=O)C(O)S 78.8; ΔH 122.0 - 142.4 = -20.4 kcal/mol